Geometry, computed (gas phase, Å, at the energy minimum)

29
C8H16O4S
O -1.39 -0.89 -0.47
C 0.83 -1.07 0.30
C -0.16 -1.43 -0.81
H 0.53 2.85 2.94
O 0.35 -0.82 -2.02
S -0.26 -1.27 -3.41
H 1.17 -1.96 0.82
H -0.29 -2.49 -1.01
H -0.51 1.50 3.39
C 0.03 -0.12 1.22
H 2.67 -0.07 2.07
H 1.69 -0.57 -0.13
C -1.13 0.28 0.32
O 0.68 -0.85 -4.39
C 0.84 1.06 1.75
H -2.37 -0.51 -2.72
H -0.37 -0.68 2.06
C 1.99 0.58 2.62
H -0.86 1.12 -0.33
H -2.16 -0.50 -4.50
C -1.70 -0.27 -3.54
O -0.67 -2.64 -3.32
H -2.05 0.51 0.85
H -1.39 0.77 -3.51
C -0.05 2.02 2.54
H 1.61 0.02 3.48
H -0.85 2.43 1.92
H 1.25 1.60 0.89
H 2.57 1.42 3.00

Structure: CC(C)[C@H]1CO[C@@H](OS(C)(=O)=O)C1